Relaxed molecules: computed positions (Å); atoms in the order of the SMILES, hydrogens last

23
C9H12OS
C 3.040 1.942 -1.916
C 2.606 0.798 -1.388
C 1.272 0.195 -1.693
C 0.389 0.100 -0.442
C 0.954 -0.811 0.594
C 1.191 -0.446 1.853
S -1.233 -0.516 -1.025
C -2.142 -0.517 0.446
C -3.451 -0.807 0.529
C -4.101 -0.796 1.836
O -5.272 -1.050 2.022
H 2.434 2.503 -2.615
H 4.011 2.343 -1.665
H 3.235 0.261 -0.687
H 1.396 -0.813 -2.101
H 0.760 0.793 -2.449
H 0.239 1.098 -0.028
H 1.159 -1.826 0.269
H 1.601 -1.140 2.572
H 0.988 0.562 2.191
H -1.584 -0.284 1.348
H -4.055 -1.058 -0.333
H -3.439 -0.529 2.682

Bonds of each atom but hydrogen, with their lengths:
C1: C2 1.333, H12 1.082, H13 1.080
C2: C1 1.333, C3 1.495, H14 1.084
C3: C2 1.495, C4 1.534, H15 1.094, H16 1.091
C4: C3 1.534, C5 1.491, S7 1.830, H17 1.091
C5: C4 1.491, C6 1.332, H18 1.085
C6: C5 1.332, H19 1.080, H20 1.082
S7: C4 1.830, C8 1.729
C8: S7 1.729, C9 1.343, H21 1.086
C9: C8 1.343, C10 1.460, H22 1.082
C10: C9 1.460, O11 1.213, H23 1.107
O11: C10 1.213

Double bonds: C1=C2, C5=C6, C8=C9, C10=O11

SMILES: C=CC[C@H](C=C)S/C=C/C=O


21
C5H10O5S
C -0.791 0.198 -2.791
S -1.929 0.692 -1.546
O -3.174 0.055 -1.785
O -1.844 2.104 -1.381
O -1.348 -0.011 -0.244
C -0.282 0.655 0.482
C -0.204 -0.024 1.848
C 1.129 -0.768 1.828
O 2.050 0.002 2.586
C 1.469 -0.777 0.345
O 0.939 0.450 -0.153
H -0.805 -0.886 -2.855
H 0.194 0.568 -2.524
H -1.139 0.640 -3.721
H -0.495 1.718 0.484
H -0.200 0.705 2.653
H -1.049 -0.693 1.977
H 1.047 -1.779 2.231
H 2.902 -0.438 2.575
H 0.995 -1.628 -0.154
H 2.538 -0.782 0.145

Bonds of each atom but hydrogen, with their lengths:
C1: S2 1.758, H12 1.086, H13 1.086, H14 1.087
S2: C1 1.758, O3 1.419, O4 1.424, O5 1.590
O3: S2 1.419
O4: S2 1.424
O5: S2 1.590, C6 1.452
C6: O5 1.452, C7 1.527, O11 1.391, H15 1.084
C7: C6 1.527, C8 1.527, H16 1.086, H17 1.085
C8: C7 1.527, O9 1.420, C10 1.522, H18 1.091
O9: C8 1.420, H19 0.959
C10: C8 1.522, O11 1.426, H20 1.094, H21 1.088
O11: C6 1.391, C10 1.426

Double bonds: S2=O3, S2=O4

SMILES: CS(=O)(=O)O[C@H]1C[C@H](O)CO1